# Reaction enthalpies from bond strengths (computed, isolated molecules, 298.15 K, bond dissociation enthalpies in kJ/mol, ±2 kJ/mol)

O=C(NCO)NCBr + C → CCBr + NC(=O)NCO; broken C-N in O=C(NCO)NCBr 386, C-H in C 438; formed C-C in CCBr 378, N-H in NC(=O)NCO 456; ΔH 824 - 834 = -10 kJ/mol

Nc1cccnc1 + N → Nc1ccncc1N + [H][H]; broken C-H in Nc1cccnc1 471, N-H in N 449; formed C-N in Nc1ccncc1N 445, H-H in [H][H] 435; ΔH 920 - 880 = 40 kJ/mol

CC(=O)C(S)NC(=O)c1ccccc1 + S → Sc1ccccc1 + CC(=O)C(S)NC=O; broken C-C in CC(=O)C(S)NC(=O)c1ccccc1 424, S-H in S 380; formed C-S in Sc1ccccc1 366, C-H in CC(=O)C(S)NC=O 400; ΔH 804 - 766 = 38 kJ/mol

FC(F)(F)C1CN(S)CCO1 + C → CS + FC(F)(F)C1CNCCO1; broken S-N in FC(F)(F)C1CN(S)CCO1 262, C-H in C 438; formed S-C in CS 311, N-H in FC(F)(F)C1CNCCO1 401; ΔH 700 - 712 = -12 kJ/mol